Tautomeric equilibria, computed (isolated molecules, 298.15 K, ±0.014 eV)

| tautomer A | tautomer B | ΔH (A to B) (eV) | ΔG (A to B) (eV) | B at equilibrium (%) |
| --- | --- | --- | --- | --- |
| NC(O)=CC(=O)O | N=C(O)CC(=O)O | 0.292 | 0.252 | <1 |
| NC(=O)C=C(O)O | N=C(O)CC(=O)O | 0.197 | 0.197 | <1 |
| NC(=O)CC(=O)O | N=C(O)CC(=O)O | 0.552 | 0.561 | <1 |
| N=C(O)C=C(O)O | N=C(O)CC(=O)O | -0.452 | -0.500 | >99 |